## Computed conformers of CC(C)(C)[C@H]1CC(=O)N(CO)C1 (gas phase, atoms numbered as in the SMILES, hydrogens last, from a machine-learned potential, ±0.004 eV)

conformer,shape,energy above the lowest (eV)
1,C1-C2-C5-C6 -178°; C7-N9-C10-O11 69°; N9-C10-O11-H27 -70°,0.000
2,C1-C2-C5-C6 178°; C7-N9-C10-O11 -69°; N9-C10-O11-H27 71°,0.034
3,C1-C2-C5-C6 -179°; C7-N9-C10-O11 -72°; N9-C10-O11-H27 68°,0.035
4,C1-C2-C5-C6 61°; C7-N9-C10-O11 -84°; N9-C10-O11-H27 72°,0.035
5,C1-C2-C5-C6 -180°; C7-N9-C10-O11 80°; N9-C10-O11-H27 -72°,0.035